## Calculated vibrations (gas phase, harmonic)

### C(/C=C\[C@H]1CO1)=C/c1ccccc1, C12H12O

Vibrational wavenumbers, cm⁻¹: 28, 46, 58, 101, 133, 202, 225, 281, 339, 398, 416, 456, 488, 577, 592, 626, 705, 720, 753, 786, 802, 829, 844, 854, 863, 939, 954, 982, 992, 1004, 1014, 1019, 1026, 1050, 1094, 1102, 1152, 1159, 1173, 1175, 1201, 1217, 1251, 1278, 1288, 1329, 1358, 1360, 1421, 1472, 1490, 1526, 1532, 1619, 1642, 1654, 1694, 3108, 3150, 3160, 3167, 3174, 3178, 3182, 3186, 3193, 3200, 3204, 3209
Zero-point energy: 129.2 kcal/mol
Entropy at 298.15 K (vibrations below 60 cm^-1 counted as 60): 450.5 J/(mol K)
Rotational constants (GHz): 2.766, 0.287, 0.269

### CCO[C@H](C)Oc1cccc([N+](=O)[O-])c1, C10H13NO4

Vibrational wavenumbers, cm⁻¹: 29, 38, 45, 56, 110, 120, 174, 219, 222, 247, 257, 273, 306, 355, 380, 416, 442, 508, 532, 551, 622, 662, 686, 693, 753, 814, 817, 828, 845, 902, 906, 929, 956, 987, 998, 1016, 1063, 1097, 1111, 1118, 1131, 1175, 1181, 1192, 1194, 1279, 1311, 1311, 1353, 1383, 1388, 1403, 1410, 1430, 1440, 1478, 1493, 1494, 1504, 1511, 1521, 1536, 1591, 1631, 1669, 3027, 3051, 3061, 3062, 3072, 3132, 3138, 3149, 3150, 3198, 3213, 3244, 3256
Zero-point energy: 141.3 kcal/mol
Entropy at 298.15 K (vibrations below 60 cm^-1 counted as 60): 506.1 J/(mol K)
Rotational constants (GHz): 0.890, 0.374, 0.308